Enthalpies of isomers of C9H13NO3, computed (gas phase, 298.15 K, ±2 kJ/mol)

isomer	relative enthalpy (kJ/mol)
Nc1ccc([C@H](O)[C@@H](O)CO)cc1	0
COC(=O)c1ncc(C(C)(C)C)o1	3
C#CCC/C(=N\COC(C)=O)OC	182
C=C[C@H](N/C=C/[C@H]1CO1)C(=O)OC	228
O=C1CC[C@H](C2CC2)C[C@@H]1[N+](=O)[O-]	317
C=C[C@H](C[C@@H](C=C)[N+](=O)[O-])C(C)=O	350